## Reaction energies, computed (gas phase, 298.15 K, ±2 kJ/mol)

reaction: ΔH (kJ/mol); Gibbs energy of reaction (kJ/mol); log10 K
COCNC(N)=S + ClCl ⇌ NC(=S)NCOCCl + Cl: -121.4; -118.9; 20.8
COCNC(N)=S + ClCl ⇌ COC(Cl)NC(N)=S + Cl: -127.0; -125.0; 21.9
CP(C)NC(=S)NCO ⇌ CP(C)NC(=S)NC=O + [H][H]: 39.2; 4.2; -0.7
CP(C)NC(=S)NCO + ClCl ⇌ CP(CCl)NC(=S)NCO + Cl: -109.7; -106.2; 18.6
CP(C)NC(=S)NCO + ClCl ⇌ CP(C)NC(=S)NC(O)Cl + Cl: -125.1; -121.0; 21.2